Bond dissociation enthalpy by substituent, computed (isolated molecules, 298.15 K, ±0.6 kcal/mol)

substituent: molecule | product | bond dissociation enthalpy (kcal/mol)
methylthio: CSc1ccc2ccc([N+](=O)[O-])cc2n1 | CSc1ccc2[c]cc([N+](=O)[O-])cc2n1 + [H] | 113.5
hydroxy: O=[N+]([O-])c1ccc2ccc(O)nc2c1 | O=[N+]([O-])c1c[c]c2ccc(O)nc2c1 + [H] | 113.6
acetyl: CC(=O)c1ccc2ccc([N+](=O)[O-])cc2n1 | CC(=O)c1ccc2[c]cc([N+](=O)[O-])cc2n1 + [H] | 113.8
fluoro: O=[N+]([O-])c1ccc2ccc(F)nc2c1 | O=[N+]([O-])c1c[c]c2ccc(F)nc2c1 + [H] | 113.8
carbamoyl: NC(=O)c1ccc2ccc([N+](=O)[O-])cc2n1 | NC(=O)c1ccc2[c]cc([N+](=O)[O-])cc2n1 + [H] | 113.8
trifluoromethyl: O=[N+]([O-])c1ccc2ccc(C(F)(F)F)nc2c1 | O=[N+]([O-])c1c[c]c2ccc(C(F)(F)F)nc2c1 + [H] | 113.9
cyano: N#Cc1ccc2ccc([N+](=O)[O-])cc2n1 | N#Cc1ccc2[c]cc([N+](=O)[O-])cc2n1 + [H] | 114.0
methylsulfonyl: CS(=O)(=O)c1ccc2ccc([N+](=O)[O-])cc2n1 | CS(=O)(=O)c1ccc2[c]cc([N+](=O)[O-])cc2n1 + [H] | 114.0